Reaction enthalpies from bond strengths, calculated (gas phase, 298.15 K, bond dissociation enthalpies in kJ/mol, ±2 kJ/mol):

Cc1c[nH]c2cc(F)ccc12 + O (water) -> CO (methanol) + Fc1ccc2cc[nH]c2c1; broken C-C in Cc1c[nH]c2cc(F)ccc12 463.3, O-H in O (water) 496.4; formed C-O in CO (methanol) 384.1, C-H in Fc1ccc2cc[nH]c2c1 502.0; ΔH 959.7 - 886.1 = 73.6 kJ/mol